Computed electron affinities of radicals (gas phase, 298.15 K, ±2 kJ/mol)

radical: anion | electron affinity (kJ/mol)
[O]C(=O)CC=CC[N+](=O)[O-]: O=C([O-])CC=CC[N+](=O)[O-] | 379
O=C(O)[CH]C=CC[N+](=O)[O-]: O=C(O)[CH-]C=CC[N+](=O)[O-] | 232